Geometry and vibrations (calculated, isolated molecules, Å, at the energy minimum)

Fc1ccc([C@H]2C[C@H]2/C=C/c2ccncc2)cc1, C16H14FN

32
Fc1ccc([C@H]2C[C@H]2/C=C/c2ccncc2)cc1
H 1.95 -1.47 -1.12
C 2.74 0.23 1.70
C 3.52 1.24 1.15
C -0.81 -0.74 0.54
H -0.37 0.24 0.69
C 1.33 -1.85 1.47
C 3.72 1.25 -0.22
C -4.37 0.99 -2.33
C -2.52 0.20 -1.01
H -0.62 -2.82 1.11
F 4.48 2.22 -0.76
C 2.40 -0.71 -0.48
H 2.57 0.21 2.77
C 3.18 0.29 -1.05
H -2.30 -1.87 -0.40
C -2.00 1.49 -1.12
H 0.31 -2.36 3.38
C -3.74 -0.04 -1.65
N -3.88 2.22 -2.43
H -4.19 -1.02 -1.60
C -0.17 -1.85 1.26
C -2.71 2.45 -1.83
H 3.97 2.01 1.76
H 3.36 0.33 -2.11
C 2.17 -0.75 0.90
H -1.05 1.75 -0.68
H -5.32 0.81 -2.82
C -1.86 -0.89 -0.27
H -2.32 3.45 -1.92
H 1.79 -2.83 1.44
H 0.35 -0.58 2.99
C 0.42 -1.59 2.63

Vibrational wavenumbers, cm⁻¹: 16, 21, 23, 69, 86, 113, 158, 191, 249, 280, 295, 357, 383, 384, 399, 423, 442, 490, 529, 539, 596, 598, 646, 678, 691, 741, 751, 811, 829, 832, 836, 850, 860, 869, 882, 892, 927, 960, 976, 979, 990, 1003, 1004, 1011, 1034, 1067, 1078, 1090, 1109, 1113, 1130, 1175, 1180, 1191, 1232, 1244, 1256, 1265, 1266, 1296, 1314, 1322, 1335, 1362, 1397, 1420, 1438, 1448, 1496, 1532, 1556, 1600, 1639, 1644, 1659, 1704, 3143, 3144, 3151, 3155, 3169, 3171, 3172, 3184, 3189, 3189, 3198, 3215, 3216, 3236
Zero-point energy: 161.2 kcal/mol
Entropy at 298.15 K (vibrations below 60 cm^-1 counted as 60): 517.7 J/(mol K)
Rotational constants (GHz): 0.614, 0.219, 0.174

Fc1ccc([C@H]2C[C@@H]2/C=C/c2ccncc2)cc1, C16H14FN

32
Fc1ccc([C@H]2C[C@@H]2/C=C/c2ccncc2)cc1
C -2.95 0.51 -2.62
C -2.44 2.29 -4.59
H 0.75 1.10 0.77
C -0.91 1.26 -1.33
C 2.37 -1.70 1.08
H -0.72 2.89 -3.46
C -1.82 1.32 -2.48
H -1.70 0.19 2.43
C 1.48 -1.21 2.03
C -0.13 0.47 0.88
C 4.05 -1.95 2.74
C 3.66 -2.08 1.42
C -1.57 2.23 -3.51
H -2.25 3.00 -5.40
C -0.64 0.29 2.29
C 3.20 -1.47 3.72
H 3.55 -1.39 4.74
H -3.22 -0.22 -1.88
H -0.13 0.84 3.07
C 0.10 -0.83 1.63
H -1.95 -0.13 -0.14
C -1.08 0.51 -0.24
H -0.52 -1.65 1.28
H -0.03 1.89 -1.40
N -3.52 1.53 -4.73
H -4.63 0.03 -3.86
H 4.35 -2.46 0.69
C -3.75 0.65 -3.74
C 1.91 -1.10 3.35
H 1.23 -0.73 4.11
H 2.04 -1.79 0.05
F 5.30 -2.31 3.09

Vibrational wavenumbers, cm⁻¹: 9, 12, 29, 56, 87, 104, 150, 194, 232, 267, 293, 348, 370, 383, 405, 423, 448, 493, 503, 542, 551, 605, 644, 678, 702, 739, 750, 807, 830, 835, 845, 855, 863, 879, 882, 914, 952, 960, 974, 979, 980, 987, 1002, 1008, 1035, 1071, 1090, 1106, 1108, 1109, 1120, 1175, 1181, 1206, 1234, 1245, 1251, 1265, 1266, 1285, 1315, 1322, 1334, 1356, 1376, 1430, 1442, 1450, 1499, 1532, 1556, 1600, 1640, 1645, 1660, 1703, 3140, 3142, 3146, 3147, 3166, 3171, 3172, 3182, 3191, 3191, 3200, 3215, 3216, 3236
Zero-point energy: 161.1 kcal/mol
Entropy at 298.15 K (vibrations below 60 cm^-1 counted as 60): 522.0 J/(mol K)
Rotational constants (GHz): 1.317, 0.125, 0.120

CO/C=C/[C@H](O)CC(C)=O, C7H12O3

22
CO/C=C/[C@H](O)CC(C)=O
H 0.74 3.67 1.12
H -3.07 -2.99 -1.42
O 2.13 -0.87 0.88
H -0.65 -0.97 0.35
O -1.22 -2.37 -1.94
H 1.59 -0.72 1.67
O 0.16 0.74 2.11
H 2.19 1.66 0.13
H -2.63 -1.38 -0.78
C -2.27 -2.39 -0.99
H -0.84 3.14 0.56
H -1.94 -2.85 -0.05
C -0.08 2.97 1.33
H -0.50 3.16 2.31
C 1.21 1.19 0.01
C 0.40 1.55 1.23
C 1.39 -0.31 -0.20
H 0.63 -1.74 -2.35
H 2.03 -0.45 -1.08
C -0.12 -1.69 -1.57
H 0.74 1.65 -0.87
C 0.09 -1.01 -0.44

Vibrational wavenumbers, cm⁻¹: 38, 65, 79, 109, 118, 188, 214, 260, 302, 306, 327, 390, 471, 481, 509, 534, 625, 703, 807, 832, 855, 952, 970, 980, 996, 1013, 1093, 1147, 1184, 1191, 1197, 1246, 1248, 1273, 1296, 1350, 1384, 1400, 1411, 1439, 1450, 1472, 1477, 1486, 1502, 1517, 1705, 1760, 3024, 3030, 3045, 3065, 3079, 3091, 3116, 3162, 3166, 3191, 3202, 3777
Zero-point energy: 116.2 kcal/mol
Entropy at 298.15 K (vibrations below 60 cm^-1 counted as 60): 444.4 J/(mol K)
Rotational constants (GHz): 2.041, 0.681, 0.602

CC(=O)Oc1nc(C)no1, C5H6N2O3

16
CC(=O)Oc1nc(C)no1
C -0.35 2.26 2.58
O 0.98 -2.02 -0.29
H 1.49 -2.95 -2.66
C 0.63 -1.55 -1.33
O -0.15 -0.40 -1.38
C -0.63 1.26 1.53
H -0.34 3.26 2.15
O -1.54 -0.32 0.41
H 0.62 2.07 3.02
C 0.91 -2.03 -2.71
H -1.12 2.20 3.35
C -0.45 0.14 -0.19
H -0.03 -2.20 -3.23
N 0.16 1.10 0.41
N -1.65 0.45 1.59
H 1.46 -1.27 -3.25

Vibrational wavenumbers, cm⁻¹: 38, 67, 95, 105, 147, 229, 297, 341, 379, 495, 582, 591, 655, 682, 723, 830, 903, 929, 997, 1023, 1047, 1072, 1075, 1089, 1210, 1340, 1384, 1412, 1440, 1480, 1486, 1487, 1488, 1583, 1650, 1863, 3064, 3071, 3138, 3148, 3165, 3190
Zero-point energy: 72.9 kcal/mol
Entropy at 298.15 K (vibrations below 60 cm^-1 counted as 60): 408.7 J/(mol K)
Rotational constants (GHz): 4.128, 0.756, 0.735

C=CO[C@H](/C=C\CF)c1ccc(C(F)(F)F)cc1, C13H12F4O

30
C=CO[C@H](/C=C\CF)c1ccc(C(F)(F)F)cc1
C -0.35 -1.02 -1.04
H -2.22 2.23 1.73
H 0.58 1.02 -2.39
F -1.10 3.21 3.74
H -2.15 0.13 -3.54
H 0.58 -1.05 -1.62
C -0.10 2.05 1.95
H 2.01 1.66 1.96
H -1.62 -2.48 -0.03
H 0.00 -4.17 0.42
C -1.41 0.74 0.42
H 1.99 -2.46 -1.19
C -1.29 0.13 -2.88
C 0.97 0.42 0.54
H 2.37 -3.05 0.44
H -0.32 1.67 -3.87
C 1.06 1.40 1.52
C -0.60 -2.34 -0.36
H -2.37 0.49 -0.02
C 0.31 -3.28 -0.11
C -0.28 0.98 -3.04
C 1.76 -3.22 -0.45
C -1.33 1.73 1.40
F 2.15 -4.45 -0.98
H 1.87 -0.08 0.21
C -0.00 3.15 2.97
F 0.13 4.35 2.39
F 1.05 2.99 3.78
C -0.26 0.09 -0.01
O -1.44 -0.84 -1.94

Vibrational wavenumbers, cm⁻¹: 7, 18, 34, 46, 62, 80, 120, 126, 140, 172, 230, 240, 256, 290, 342, 344, 402, 410, 439, 464, 488, 526, 585, 602, 607, 623, 642, 674, 710, 730, 758, 790, 842, 846, 858, 877, 961, 976, 989, 993, 995, 1001, 1015, 1036, 1051, 1074, 1091, 1128, 1153, 1178, 1200, 1206, 1217, 1234, 1262, 1281, 1297, 1331, 1339, 1357, 1358, 1365, 1395, 1444, 1446, 1451, 1513, 1557, 1632, 1668, 1680, 1721, 3044, 3051, 3106, 3165, 3168, 3180, 3183, 3198, 3211, 3211, 3212, 3274
Zero-point energy: 141.5 kcal/mol
Entropy at 298.15 K (vibrations below 60 cm^-1 counted as 60): 559.7 J/(mol K)
Rotational constants (GHz): 0.650, 0.197, 0.169

CCO[C@H]1C[C@@H](F)C[C@H]2NCC[C@](/N=C\C3CC3)(N(N)/C=N\O)[C@@H]21, C16H28FN5O2

52
CCO[C@H]1C[C@@H](F)C[C@H]2NCC[C@](/N=C\C3CC3)(N(N)/C=N\O)[C@@H]21
C 3.06 -1.47 -0.35
H 0.54 0.58 0.98
H 1.39 -2.03 -1.56
F 4.22 -0.73 -0.62
N -1.22 -3.20 -2.10
C -0.75 -1.57 2.71
C 1.09 2.76 -2.44
H -1.03 -2.58 2.37
H -2.74 -3.37 0.19
H 2.49 -0.90 -2.32
N -1.91 0.39 -0.36
H 3.16 -1.80 1.78
H 0.19 2.19 -2.69
H -0.96 -1.24 -2.07
H -0.51 2.12 1.46
H 0.32 0.18 -1.72
O -1.52 -4.29 -1.25
C 1.11 -1.41 1.19
C 2.00 -1.14 -1.38
N 0.68 -1.31 2.58
H 1.20 -1.98 3.14
N -2.76 -2.37 0.29
H 3.35 -2.51 -0.45
C 0.38 -0.32 0.40
C 2.61 -1.18 1.08
C -1.09 3.97 0.41
H -1.33 0.44 2.31
H -1.96 3.87 2.45
C -2.13 3.62 1.41
O 1.80 1.20 -0.72
N -1.46 -1.91 -0.10
H -3.44 -2.01 -0.38
C -1.14 -0.57 0.43
H -3.17 3.66 1.10
C -1.27 2.53 0.82
H 0.82 3.50 -1.69
H -2.61 -0.74 2.01
H -1.48 -5.03 -1.86
H 2.83 -0.13 1.30
H 2.51 1.15 -2.67
C 2.19 1.87 -1.91
H 3.06 2.46 -1.64
C -1.20 -2.09 -1.46
H -1.42 4.24 -0.59
C 1.07 -0.01 -0.95
C -1.54 -0.55 1.92
H 0.86 -2.39 0.77
C -1.94 1.65 -0.16
H -0.19 4.46 0.74
H -1.02 -1.49 3.77
H 1.42 3.28 -3.34
H -2.60 2.20 -0.84

Vibrational wavenumbers, cm⁻¹: 33, 37, 42, 52, 57, 72, 82, 96, 104, 123, 149, 152, 165, 183, 202, 222, 246, 261, 268, 289, 292, 309, 317, 331, 339, 376, 406, 410, 421, 426, 442, 455, 466, 491, 526, 537, 565, 598, 607, 627, 646, 711, 748, 781, 790, 808, 828, 844, 850, 865, 873, 892, 899, 902, 912, 920, 934, 940, 951, 958, 972, 980, 995, 999, 1041, 1056, 1066, 1076, 1082, 1085, 1102, 1116, 1120, 1127, 1138, 1146, 1159, 1174, 1179, 1197, 1199, 1207, 1217, 1218, 1228, 1233, 1240, 1271, 1286, 1304, 1312, 1326, 1334, 1338, 1347, 1359, 1364, 1369, 1378, 1378, 1384, 1391, 1398, 1403, 1409, 1416, 1430, 1434, 1449, 1474, 1475, 1478, 1486, 1494, 1497, 1500, 1510, 1511, 1520, 1670, 1697, 1710, 2954, 2997, 3034, 3036, 3039, 3043, 3048, 3054, 3066, 3078, 3093, 3098, 3102, 3106, 3110, 3114, 3131, 3145, 3149, 3154, 3207, 3234, 3236, 3249, 3433, 3512, 3560, 3846
Zero-point energy: 283.2 kcal/mol
Entropy at 298.15 K (vibrations below 60 cm^-1 counted as 60): 678.0 J/(mol K)
Rotational constants (GHz): 0.255, 0.232, 0.174